# Effects of one substituent (calculated, isolated molecules, 298.15 K, ±0.5 kcal/mol)

## Bond dissociation enthalpy

substituent	molecule	product	bond dissociation enthalpy (kcal/mol)
methylthio	CSc1cccc2cc(C#N)[nH]c12	CSc1cccc2[c]c(C#N)[nH]c12 + [H]	120.8
cyclopropyl	N#Cc1cc2cccc(C3CC3)c2[nH]1	N#Cc1[c]c2cccc(C3CC3)c2[nH]1 + [H]	120.8
dimethylamino	CN(C)c1cccc2cc(C#N)[nH]c12	CN(C)c1cccc2[c]c(C#N)[nH]c12 + [H]	120.8
methyl	Cc1cccc2cc(C#N)[nH]c12	Cc1cccc2[c]c(C#N)[nH]c12 + [H]	120.8
ethyl	CCc1cccc2cc(C#N)[nH]c12	CCc1cccc2[c]c(C#N)[nH]c12 + [H]	120.8
isopropyl	CC(C)c1cccc2cc(C#N)[nH]c12	CC(C)c1cccc2[c]c(C#N)[nH]c12 + [H]	120.9
vinyl	C=Cc1cccc2cc(C#N)[nH]c12	C=Cc1cccc2[c]c(C#N)[nH]c12 + [H]	121.0
bromo	N#Cc1cc2cccc(Br)c2[nH]1	N#Cc1[c]c2cccc(Br)c2[nH]1 + [H]	121.1
acetyl	CC(=O)c1cccc2cc(C#N)[nH]c12	CC(=O)c1cccc2[c]c(C#N)[nH]c12 + [H]	121.1
formyl	N#Cc1cc2cccc(C=O)c2[nH]1	N#Cc1[c]c2cccc(C=O)c2[nH]1 + [H]	121.2
fluoro	N#Cc1cc2cccc(F)c2[nH]1	N#Cc1[c]c2cccc(F)c2[nH]1 + [H]	121.2
methylsulfonyl	CS(=O)(=O)c1cccc2cc(C#N)[nH]c12	CS(=O)(=O)c1cccc2[c]c(C#N)[nH]c12 + [H]	121.2

substituent	molecule	product	bond dissociation enthalpy (kcal/mol)
mercapto	N#Cc1cccc(OCS)c1	N#Cc1c[c]ccc1 + [O]CS	100.9
carbamoyl	N#Cc1cccc(OCC(N)=O)c1	N#Cc1c[c]ccc1 + NC(=O)C[O]	100.9
methoxy	COCOc1cccc(C#N)c1	COC[O] + N#Cc1c[c]ccc1	101.3
trifluoromethyl	N#Cc1cccc(OCC(F)(F)F)c1	N#Cc1c[c]ccc1 + [O]CC(F)(F)F	101.7
cyano	N#CCOc1cccc(C#N)c1	N#CC[O] + N#Cc1c[c]ccc1	102.2
dimethylamino	CN(C)COc1cccc(C#N)c1	CN(C)C[O] + N#Cc1c[c]ccc1	102.4
hydroxymethyl	N#Cc1cccc(OCCO)c1	N#Cc1c[c]ccc1 + [O]CCO	102.7
vinyl	C=CCOc1cccc(C#N)c1	C=CC[O] + N#Cc1c[c]ccc1	102.8
acetamido	CC(=O)NCOc1cccc(C#N)c1	CC(=O)NC[O] + N#Cc1c[c]ccc1	102.9
aminomethyl	N#Cc1cccc(OCCN)c1	N#Cc1c[c]ccc1 + NCC[O]	103.0
benzyl	N#Cc1cccc(OCCc2ccccc2)c1	N#Cc1c[c]ccc1 + [O]CCc1ccccc1	103.1
methoxycarbonyl	COC(=O)COc1cccc(C#N)c1	COC(=O)C[O] + N#Cc1c[c]ccc1	103.2

## Proton affinity

substituent	molecule	product	proton affinity (kcal/mol)
mercapto	COCNC(=O)NCS	COCNC(=[OH+])NCS	215.0
formyl	COCNC(=O)NCC=O	COCNC(=[OH+])NCC=O	218.6
methylsulfonyl	COCNC(=O)NCS(C)(=O)=O	COCNC(=[OH+])NCS(C)(=O)=O	219.0
acetoxy	COCNC(=O)NCOC(C)=O	COCNC(=[OH+])NCOC(C)=O	220.5
ethynyl	C#CCNC(=O)NCOC	C#CCNC(=[OH+])NCOC	220.8
methoxycarbonyl	COCNC(=O)NCC(=O)OC	COCNC(=[OH+])NCC(=O)OC	220.8
methyl	CCNC(=O)NCOC	CCNC(=[OH+])NCOC	221.3
ethyl	CCCNC(=O)NCOC	CCCNC(=[OH+])NCOC	221.4
methoxy	COCNC(=O)NCOC	COCNC(=[OH+])NCOC	223.0
phenyl	COCNC(=O)NCc1ccccc1	COCNC(=[OH+])NCc1ccccc1	223.9
acetamido	COCNC(=O)NCNC(C)=O	COCNC(=[OH+])NCNC(C)=O	226.6
hydroxymethyl	COCNC(=O)NCCO	COCNC(=[OH+])NCCO	229.3